**Calculated conformers (gas phase, atoms numbered as in the SMILES, hydrogens last, ±0.1 kcal/mol)**

FC(F)(F)Oc1ccon1

| conformer | shape | energy above the lowest (kcal/mol) |
| --- | --- | --- |
| 1 | F1-C2-O5-C6 61°; C2-O5-C6-C7 179° | 0.00 |
| 2 | F1-C2-O5-C6 180°; C2-O5-C6-C7 0° | 0.23 |

CC[C@@H](C)CC(N)=O

| conformer | shape | energy above the lowest (kcal/mol) |
| --- | --- | --- |
| 1 | C1-C2-C3-C4 67°; C2-C3-C5-C6 66°; C3-C5-C6-N7 -141°; C5-C6-N7-H20 -174° | 0.00 |
| 2 | C1-C2-C3-C4 63°; C2-C3-C5-C6 171°; C3-C5-C6-N7 139°; C5-C6-N7-H20 0° | 0.03 |
| 3 | C1-C2-C3-C4 173°; C2-C3-C5-C6 173°; C3-C5-C6-N7 135°; C5-C6-N7-H20 5° | 0.07 |
| 4 | C1-C2-C3-C4 173°; C2-C3-C5-C6 180°; C3-C5-C6-N7 -69°; C5-C6-N7-H20 -176° | 0.86 |

Cl[C@@H]1CC[C@@H](c2ccco2)C1

| conformer | shape | energy above the lowest (kcal/mol) |
| --- | --- | --- |
| 1 | C4-C5-C6-C7 -119° | 0.00 |
| 2 | C4-C5-C6-C7 120° | 0.74 |
| 3 | C4-C5-C6-C7 1° | 0.98 |
| 4 | C4-C5-C6-C7 -118° | 1.14 |
| 5 | C4-C5-C6-C7 114° | 1.90 |

Cl[C@@H]1CC[C@H](c2ccco2)C1

| conformer | shape | energy above the lowest (kcal/mol) |
| --- | --- | --- |
| 1 | C4-C5-C6-C7 119° | 0.00 |
| 2 | C4-C5-C6-C7 -95° | 0.14 |
| 3 | C4-C5-C6-C7 -115° | 0.29 |
| 4 | C4-C5-C6-C7 -64° | 1.35 |

C=C(C)C[C@@H](O)[C@@H](O)C(=O)OC

| conformer | shape | energy above the lowest (kcal/mol) |
| --- | --- | --- |
| 1 | C1-C2-C4-C5 100°; C2-C4-C5-O6 65°; C4-C5-O6-H21 74°; C4-C5-C7-O8 -68°; C5-C7-O8-H23 118°; hydrogen bond O6-H···O8 2.24 Å; hydrogen bond O8-H···O10 2.06 Å | 0.00 |
| 2 | C1-C2-C4-C5 117°; C2-C4-C5-O6 171°; C4-C5-O6-H21 68°; C4-C5-C7-O8 -61°; C5-C7-O8-H23 125° | 1.05 |
| 3 | C1-C2-C4-C5 -98°; C2-C4-C5-O6 63°; C4-C5-O6-H21 -46°; C4-C5-C7-O8 171°; C5-C7-O8-H23 64° | 1.09 |
| 4 | C1-C2-C4-C5 -4°; C2-C4-C5-O6 68°; C4-C5-O6-H21 65°; C4-C5-C7-O8 -177°; C5-C7-O8-H23 36°; hydrogen bond O6-H···O10 2.09 Å; hydrogen bond O8-H···O6 2.16 Å | 1.56 |

C/C(=C\Cc1ccccc1)[N+](=O)[O-]

| conformer | shape | energy above the lowest (kcal/mol) |
| --- | --- | --- |
| 1 | C2-C3-C4-C5 114°; C3-C4-C5-C6 115°; C1-C2-N11-O12 -1° | 0.00 |
| 2 | C2-C3-C4-C5 120°; C3-C4-C5-C6 117°; C1-C2-N11-O12 -178° | 0.03 |
| 3 | C2-C3-C4-C5 117°; C3-C4-C5-C6 103°; C1-C2-N11-O12 -178° | 0.06 |
| 4 | C2-C3-C4-C5 -74°; C3-C4-C5-C6 -41°; C1-C2-N11-O12 178° | 0.86 |